Computed vibrations (isolated molecules, harmonic)

**N=C(S)CC(N)=O, C3H6N2OS**

Frequencies (harmonic, cm-1): 36, 65, 160, 306, 318, 338, 407, 438, 508, 540, 610, 647, 768, 861, 926, 956, 982, 1048, 1112, 1185, 1288, 1326, 1401, 1481, 1633, 1658, 1760, 2665, 3081, 3146, 3460, 3602, 3739
Zero-point energy: 254 kJ/mol
Entropy at 298.15 K (vibrations below 60 cm^-1 counted as 60): 370.4 J/(mol K)
Rotational constants (GHz): 3.326, 1.628, 1.235

**O=C(O)[C@@H](C(F)F)[C@@H](O[C@@H]1Cc2nscc2[C@@H]1NO)C(F)F, C11H12F4N2O4S**

Frequencies (harmonic, cm-1): 22, 32, 41, 54, 57, 75, 90, 105, 116, 122, 134, 150, 175, 209, 236, 264, 271, 299, 325, 331, 338, 370, 404, 439, 456, 478, 491, 517, 544, 547, 575, 582, 638, 649, 660, 675, 732, 753, 778, 807, 812, 827, 848, 885, 911, 956, 962, 977, 1008, 1050, 1078, 1099, 1105, 1111, 1121, 1139, 1155, 1169, 1175, 1185, 1190, 1218, 1221, 1249, 1280, 1288, 1300, 1313, 1332, 1343, 1366, 1377, 1388, 1399, 1407, 1418, 1421, 1457, 1465, 1473, 1484, 1509, 1607, 1815, 3049, 3052, 3054, 3070, 3080, 3122, 3126, 3130, 3247, 3464, 3765, 3841
Zero-point energy: 643 kJ/mol
Entropy at 298.15 K (vibrations below 60 cm^-1 counted as 60): 629.3 J/(mol K)
Rotational constants (GHz): 0.470, 0.161, 0.143

**O=C(O)[C@@H](C(F)F)[C@@H](O[C@H]1Cc2nscc2[C@@H]1NO)C(F)F, C11H12F4N2O4S**

Frequencies (harmonic, cm-1): 16, 22, 32, 42, 53, 80, 84, 88, 104, 124, 142, 152, 178, 212, 229, 247, 285, 300, 310, 326, 332, 378, 385, 435, 458, 481, 511, 526, 556, 559, 579, 585, 606, 644, 667, 675, 721, 763, 800, 806, 814, 847, 866, 873, 881, 927, 975, 1037, 1049, 1056, 1067, 1075, 1079, 1098, 1115, 1135, 1145, 1146, 1164, 1168, 1177, 1188, 1201, 1246, 1278, 1288, 1298, 1314, 1325, 1340, 1347, 1372, 1386, 1388, 1404, 1414, 1431, 1448, 1456, 1460, 1472, 1504, 1601, 1832, 3048, 3071, 3085, 3088, 3094, 3128, 3148, 3153, 3243, 3484, 3762, 3837
Zero-point energy: 642 kJ/mol
Entropy at 298.15 K (vibrations below 60 cm^-1 counted as 60): 632.3 J/(mol K)
Rotational constants (GHz): 0.377, 0.164, 0.143